Calculated forces (±0.009 eV/Å), one bond to hydrogen stretched or pressed. Atoms in the order of the SMILES, hydrogens last

| molecule | bond | relaxed length (Å) | length (Å) | force on H, away from its neighbour (eV/Å) | energy above the relaxed shape (eV) |
| --- | --- | --- | --- | --- | --- |
| C=C[C@@H](S)OC/C=C/N | N9–H20 | 1.005 | 1.106 | -3.312 | 0.183 |
| C=C(C)C/C(=N/O)c1ccc(C)cc1 | C1–H15 | 1.082 | 1.406 | -4.751 | 1.044 |
| CC#C[C@@H](F)COC(C)=O | C9–H19 | 1.088 | 1.305 | -4.025 | 0.535 |
| C=C(/C=C\C#N)SC | C1–H10 | 1.080 | 1.296 | -4.248 | 0.561 |